## Geometry (calculated, isolated molecules, Å, at the energy minimum)

### CC(=O)C/C=N\OC(=O)CC1CCC1, C10H15NO3

29
C10H15NO3
C 4.074 0.719 -4.143
C 3.659 -0.235 -3.057
O 4.177 -1.320 -2.916
C 2.546 0.245 -2.146
C 2.120 -0.785 -1.156
N 1.183 -0.657 -0.300
O 0.604 0.628 -0.428
C -0.425 0.866 0.454
O -0.936 1.946 0.398
C -0.814 -0.236 1.401
C -2.008 0.154 2.240
C -3.391 0.273 1.564
C -4.010 -0.356 2.831
C -2.612 -0.916 3.176
H 3.247 0.859 -4.839
H 4.935 0.323 -4.673
H 4.308 1.696 -3.721
H 1.694 0.569 -2.748
H 2.876 1.150 -1.629
H 2.630 -1.738 -1.135
H -1.020 -1.137 0.821
H 0.053 -0.480 2.017
H -1.796 1.067 2.797
H -3.718 1.263 1.258
H -3.462 -0.407 0.713
H -4.824 -1.066 2.704
H -4.314 0.410 3.542
H -2.298 -0.922 4.218
H -2.478 -1.914 2.757

Rotational constants (GHz): 2.364, 0.212, 0.200

### O=C1N[C@H](F)[C@@H]1c1ccc(Cl)cc1, C9H7ClFNO

20
C9H7ClFNO
O 0.201 3.179 0.458
C 0.750 2.314 -0.159
N 1.323 2.281 -1.413
C 1.743 0.915 -1.345
F 1.104 0.114 -2.257
C 1.151 0.843 0.094
C 0.071 -0.152 0.364
C 0.307 -1.228 1.217
C -0.681 -2.173 1.468
C -1.918 -2.031 0.857
Cl -3.159 -3.195 1.167
C -2.180 -0.964 0.007
C -1.183 -0.030 -0.235
H 1.495 3.003 -2.092
H 2.809 0.737 -1.460
H 1.935 0.787 0.848
H 1.272 -1.332 1.695
H -0.500 -3.004 2.132
H -3.152 -0.870 -0.454
H -1.388 0.803 -0.893

Rotational constants (GHz): 1.706, 0.342, 0.329

### O=S(=O)(N[C@]12CCCCCC[C@H]1CCCC2)c1cnccn1, C16H25N3O2S

47
C16H25N3O2S
O -2.109 1.877 0.762
S -1.469 1.959 -0.507
O -0.876 3.174 -0.976
N -0.338 0.806 -0.640
C -0.066 -0.286 0.327
C 0.247 0.246 1.745
C 1.014 1.567 1.901
C 2.499 1.464 2.241
C 3.453 1.207 1.081
C 3.430 -0.187 0.453
C 2.395 -0.433 -0.656
C 1.061 -1.124 -0.323
C 1.300 -2.428 0.444
C 0.037 -3.272 0.554
C -1.090 -2.460 1.176
C -1.316 -1.178 0.387
C -2.687 1.540 -1.742
C -2.809 2.323 -2.886
N -3.720 2.040 -3.820
C -4.491 0.980 -3.586
C -4.362 0.207 -2.435
N -3.454 0.484 -1.502
H 0.476 1.194 -1.094
H 0.770 -0.536 2.298
H -0.718 0.368 2.236
H 0.891 2.202 1.021
H 0.530 2.114 2.710
H 2.645 0.694 3.006
H 2.798 2.408 2.702
H 3.283 1.957 0.302
H 4.466 1.383 1.450
H 4.410 -0.350 0.002
H 3.342 -0.941 1.238
H 2.233 0.509 -1.190
H 2.862 -1.088 -1.395
H 0.641 -1.412 -1.295
H 1.675 -2.216 1.447
H 2.088 -2.987 -0.066
H 0.236 -4.172 1.137
H -0.266 -3.598 -0.445
H -0.851 -2.229 2.217
H -2.015 -3.039 1.191
H -1.593 -1.435 -0.638
H -2.144 -0.605 0.803
H -2.172 3.182 -3.039
H -5.235 0.738 -4.333
H -5.001 -0.648 -2.262

Rotational constants (GHz): 0.448, 0.187, 0.158

### C(=N/c1nnsn1)/[C@]12CCCN[C@H]1CCCCO2, C11H17N5OS

35
C11H17N5OS
C 0.978 1.565 0.437
N 0.838 2.502 -0.413
C 0.389 2.309 -1.707
N 1.203 1.705 -2.643
N 0.659 1.725 -3.815
S -0.808 2.481 -3.720
N -0.753 2.808 -2.137
C 0.738 0.075 0.346
C 2.040 -0.524 -0.226
C 1.962 -2.046 -0.269
C 0.711 -2.488 -1.018
N -0.516 -1.871 -0.520
C -0.442 -0.411 -0.538
C -1.835 0.191 -0.268
C -2.118 0.815 1.094
C -1.701 -0.041 2.284
C -0.229 0.092 2.614
O 0.668 -0.468 1.666
H 1.418 1.867 1.386
H 2.189 -0.119 -1.228
H 2.873 -0.197 0.397
H 1.939 -2.437 0.748
H 2.854 -2.441 -0.757
H 0.801 -2.219 -2.075
H 0.592 -3.570 -0.970
H -0.666 -2.171 0.437
H -0.170 -0.158 -1.566
H -2.046 0.946 -1.026
H -2.541 -0.623 -0.437
H -1.634 1.792 1.176
H -3.190 1.011 1.142
H -1.956 -1.091 2.117
H -2.249 0.277 3.174
H -0.002 1.151 2.779
H 0.003 -0.439 3.536

Rotational constants (GHz): 0.622, 0.318, 0.278

### C(=N\c1nnsn1)/[C@]12CCCN[C@H]1CCCCO2, C11H17N5OS

35
C11H17N5OS
C -0.473 -0.221 -1.441
N 0.087 -0.980 -2.300
C -0.218 -0.727 -3.632
N -1.482 -0.344 -4.025
N -1.555 -0.205 -5.307
S -0.075 -0.549 -5.969
N 0.679 -0.897 -4.585
C -0.282 -0.433 0.038
C -1.618 -0.866 0.661
C -2.667 0.237 0.698
C -2.078 1.481 1.337
N -0.895 1.866 0.575
C 0.205 0.906 0.652
C 0.833 0.711 2.042
C 2.327 0.397 1.967
C 2.665 -0.978 1.403
C 1.977 -1.297 0.088
O 0.585 -1.504 0.308
H -1.107 0.618 -1.729
H -1.389 -1.192 1.677
H -1.972 -1.743 0.119
H -3.535 -0.105 1.262
H -3.007 0.484 -0.309
H -1.857 1.282 2.395
H -2.787 2.307 1.297
H -0.562 2.773 0.870
H 0.988 1.309 0.001
H 0.700 1.645 2.594
H 0.314 -0.068 2.604
H 2.807 1.166 1.352
H 2.762 0.486 2.964
H 2.376 -1.753 2.117
H 3.746 -1.056 1.264
H 2.357 -2.229 -0.326
H 2.147 -0.521 -0.660

Rotational constants (GHz): 0.686, 0.220, 0.185

### C(=N\c1nnsn1)/[C@]12CCCN[C@@H]1CCCCO2, C11H17N5OS

35
C11H17N5OS
C 0.082 1.053 0.818
N 0.426 1.906 -0.068
C 0.193 3.244 0.229
N -0.923 3.647 0.928
N -0.958 4.932 1.055
S 0.373 5.582 0.316
N 1.009 4.190 -0.195
C 0.272 -0.433 0.665
C 1.634 -0.792 1.279
C 2.804 -0.349 0.414
C 2.631 -0.891 -1.000
N 1.353 -0.534 -1.600
C 0.209 -0.951 -0.795
C -1.082 -0.574 -1.524
C -2.251 -1.533 -1.303
C -2.501 -1.938 0.156
C -2.046 -0.930 1.199
O -0.664 -1.073 1.521
H -0.335 1.359 1.783
H 1.634 -1.879 1.388
H 1.688 -0.371 2.285
H 2.859 0.741 0.378
H 3.738 -0.707 0.850
H 3.426 -0.531 -1.653
H 2.696 -1.983 -0.981
H 1.308 0.472 -1.715
H 0.266 -2.043 -0.709
H -1.373 0.442 -1.252
H -0.848 -0.547 -2.588
H -2.087 -2.435 -1.894
H -3.149 -1.063 -1.707
H -3.566 -2.129 0.299
H -1.988 -2.872 0.389
H -2.564 -1.110 2.139
H -2.269 0.099 0.892

Rotational constants (GHz): 0.616, 0.244, 0.209